Reaction enthalpies from bond strengths, computed (isolated molecules, 298.15 K, bond dissociation enthalpies in kcal/mol, ±0.7 kcal/mol)

COC(=O)c1ccc2nc(S(C)(=O)=O)[nH]c2c1 + chloromethane (CCl) -> methyl acetate (COC(C)=O) + CS(=O)(=O)c1nc2ccc(Cl)cc2[nH]1
Broken: C-C in COC(=O)c1ccc2nc(S(C)(=O)=O)[nH]c2c1 108.4, C-Cl in chloromethane (CCl) 83.6
Formed: C-C in methyl acetate (COC(C)=O) 94.5, C-Cl in CS(=O)(=O)c1nc2ccc(Cl)cc2[nH]1 96.7
ΔH = 192.0 - 191.2 = 0.8 kcal/mol